**Bond lengths and angles, calculated (isolated molecules, atoms numbered as in the SMILES, hydrogens last)**

**N#CC[C@H]1NC(=O)[C@H]1B(O)O**

bond: length (Å)
N1#C2: 1.156
C2-C3: 1.463
C3-C4: 1.523
C4-N5: 1.467
N5-C6: 1.364
C6=O7: 1.207
C6-C8: 1.528
C8-B9: 1.581
B9-O10: 1.360
B9-O11: 1.355
C8-C4: 1.554

angle: value (degrees)
N1-C2-C3: 176.7
C2-C3-C4: 110.2
C3-C4-N5: 113.8
C3-C4-C8: 116.1
N5-C4-C8: 87.3
C4-N5-C6: 95.0
N5-C6-O7: 133.8
N5-C6-C8: 92.2
O7-C6-C8: 133.9
C6-C8-B9: 113.1
C6-C8-C4: 85.3
B9-C8-C4: 123.5
C8-B9-O10: 119.7
C8-B9-O11: 119.9

**N[C@H]1C[C@H](C2CC2)CO1**

bond: length (Å)
N1-C2: 1.433
C2-C3: 1.529
C3-C4: 1.527
C4-C5: 1.506
C5-C6: 1.500
C6-C7: 1.507
C4-C8: 1.524
C8-O9: 1.423
O9-C2: 1.442
C7-C5: 1.500

angle: value (degrees)
N1-C2-C3: 111.7
N1-C2-O9: 113.9
C3-C2-O9: 105.7
C2-C3-C4: 103.9
C3-C4-C5: 112.5
C3-C4-C8: 100.0
C5-C4-C8: 111.7
C4-C5-C6: 119.2
C4-C5-C7: 119.3
C6-C5-C7: 60.3
C5-C6-C7: 59.8
C6-C7-C5: 59.8
C4-C8-O9: 104.9
C8-O9-C2: 109.4

**N[C@H]1C[C@@H](C2CC2)CO1**

bond: length (Å)
N1-C2: 1.432
C2-C3: 1.523
C3-C4: 1.524
C4-C5: 1.499
C5-C6: 1.503
C6-C7: 1.505
C4-C8: 1.523
C8-O9: 1.422
O9-C2: 1.444
C7-C5: 1.501

angle: value (degrees)
N1-C2-C3: 112.3
N1-C2-O9: 113.4
C3-C2-O9: 105.5
C2-C3-C4: 103.6
C3-C4-C5: 115.2
C3-C4-C8: 100.2
C5-C4-C8: 114.2
C4-C5-C6: 119.5
C4-C5-C7: 119.7
C6-C5-C7: 60.1
C5-C6-C7: 59.9
C6-C7-C5: 60.0
C4-C8-O9: 105.7
C8-O9-C2: 109.8

**C[C@H](CCC1CC1)c1ccccc1**

bond: length (Å)
C1-C2: 1.528
C2-C3: 1.531
C3-C4: 1.523
C4-C5: 1.504
C5-C6: 1.502
C6-C7: 1.506
C2-C8: 1.511
C8:C9: 1.393
C9:C10: 1.392
C10:C11: 1.389
C11:C12: 1.392
C12:C13: 1.389
C7-C5: 1.500
C13:C8: 1.397

angle: value (degrees)
C1-C2-C3: 110.7
C1-C2-C8: 111.1
C3-C2-C8: 111.8
C2-C3-C4: 113.7
C3-C4-C5: 112.4
C4-C5-C6: 118.9
C4-C5-C7: 119.8
C6-C5-C7: 60.2
C5-C6-C7: 59.8
C6-C7-C5: 60.0
C2-C8-C9: 120.8
C2-C8-C13: 120.9
C9-C8-C13: 118.3
C8-C9-C10: 121.1